Computed geometry (gas phase, Å, at the energy minimum)

18
C9H7NO
N -2.31 -1.35 3.28
C -0.90 -0.21 -1.22
H 2.03 0.68 1.12
O 1.34 1.06 -3.74
H -1.72 -0.45 -1.88
H 0.13 0.60 3.01
H 0.77 -1.02 2.80
C 0.37 0.57 -3.20
C -1.30 -0.91 2.94
C -1.02 -0.43 0.15
C 0.27 0.34 -1.75
C 1.33 0.66 -0.90
C 0.04 -0.12 0.99
H -1.93 -0.86 0.55
H 2.23 1.08 -1.32
C -0.03 -0.34 2.49
H -0.52 0.28 -3.79
C 1.21 0.43 0.46
SMILES: N#CCc1ccc(C=O)cc1